# Calculated conformers (isolated molecules, atoms numbered as in the SMILES, hydrogens last, ±0.004 eV)

## C=C/C=C\C=N/CCO

| conformer | shape | relative energy (eV) |
| --- | --- | --- |
| 1 | C1-C2-C3-C4 -180°; C3-C4-C5-N6 180°; C5-N6-C7-C8 172°; N6-C7-C8-O9 56°; C7-C8-O9-H20 -50°; hydrogen bond O9-H···N6 2.27 Å | 0.000 |
| 2 | C1-C2-C3-C4 179°; C3-C4-C5-N6 -173°; C5-N6-C7-C8 -104°; N6-C7-C8-O9 67°; C7-C8-O9-H20 -66° | 0.056 |
| 3 | C1-C2-C3-C4 176°; C3-C4-C5-N6 -57°; C5-N6-C7-C8 -139°; N6-C7-C8-O9 -57°; C7-C8-O9-H20 46°; hydrogen bond O9-H···N6 2.25 Å | 0.099 |
| 4 | C1-C2-C3-C4 180°; C3-C4-C5-N6 172°; C5-N6-C7-C8 98°; N6-C7-C8-O9 -73°; C7-C8-O9-H20 165° | 0.110 |
| 5 | C1-C2-C3-C4 -180°; C3-C4-C5-N6 179°; C5-N6-C7-C8 180°; N6-C7-C8-O9 180°; C7-C8-O9-H20 179° | 0.111 |

## C=C/C=C\C=N\CCO

| conformer | shape | relative energy (eV) |
| --- | --- | --- |
| 1 | C1-C2-C3-C4 -180°; C3-C4-C5-N6 -180°; C5-N6-C7-C8 -131°; N6-C7-C8-O9 -58°; C7-C8-O9-H20 46° | 0.000 |
| 2 | C1-C2-C3-C4 180°; C3-C4-C5-N6 179°; C5-N6-C7-C8 104°; N6-C7-C8-O9 -71°; C7-C8-O9-H20 163° | 0.081 |
| 3 | C1-C2-C3-C4 177°; C3-C4-C5-N6 -17°; C5-N6-C7-C8 127°; N6-C7-C8-O9 58°; C7-C8-O9-H20 -48° | 0.094 |
| 4 | C1-C2-C3-C4 180°; C3-C4-C5-N6 179°; C5-N6-C7-C8 120°; N6-C7-C8-O9 179°; C7-C8-O9-H20 -69° | 0.105 |
| 5 | C1-C2-C3-C4 180°; C3-C4-C5-N6 -180°; C5-N6-C7-C8 -180°; N6-C7-C8-O9 -180°; C7-C8-O9-H20 -180° | 0.161 |

## C=C/C=C/C=N/CCl

| conformer | shape | relative energy (eV) |
| --- | --- | --- |
| 1 | C1-C2-C3-C4 -180°; C3-C4-C5-N6 -180°; C5-N6-C7-Cl8 113° | 0.000 |
| 2 | C1-C2-C3-C4 -180°; C3-C4-C5-N6 -179°; C5-N6-C7-Cl8 178° | 0.095 |
| 3 | C1-C2-C3-C4 -179°; C3-C4-C5-N6 2°; C5-N6-C7-Cl8 113° | 0.100 |
| 4 | C1-C2-C3-C4 -23°; C3-C4-C5-N6 -180°; C5-N6-C7-Cl8 112° | 0.132 |
| 5 | C1-C2-C3-C4 -180°; C3-C4-C5-N6 1°; C5-N6-C7-Cl8 -179° | 0.202 |

## C=C/C=C\C=N/CCl

| conformer | shape | relative energy (eV) |
| --- | --- | --- |
| 1 | C1-C2-C3-C4 -179°; C3-C4-C5-N6 175°; C5-N6-C7-Cl8 76° | 0.000 |
| 2 | C1-C2-C3-C4 -180°; C3-C4-C5-N6 180°; C5-N6-C7-Cl8 179° | 0.045 |
| 3 | C1-C2-C3-C4 -40°; C3-C4-C5-N6 165°; C5-N6-C7-Cl8 81° | 0.113 |
| 4 | C1-C2-C3-C4 178°; C3-C4-C5-N6 -62°; C5-N6-C7-Cl8 126° | 0.124 |

## C=C/C=C/C=N/F

| conformer | shape | relative energy (eV) |
| --- | --- | --- |
| 1 | C1-C2-C3-C4 180°; C3-C4-C5-N6 -180° | 0.000 |
| 2 | C1-C2-C3-C4 -180°; C3-C4-C5-N6 -1° | 0.133 |
| 3 | C1-C2-C3-C4 -32°; C3-C4-C5-N6 -24° | 0.264 |

## C=C/C=C/C=N/N(C)C

| conformer | shape | relative energy (eV) |
| --- | --- | --- |
| 1 | C1-C2-C3-C4 179°; C3-C4-C5-N6 179°; C5-N6-N7-C8 -18° | 0.000 |
| 2 | C1-C2-C3-C4 -180°; C3-C4-C5-N6 -7°; C5-N6-N7-C8 17° | 0.121 |
| 3 | C1-C2-C3-C4 -28°; C3-C4-C5-N6 179°; C5-N6-N7-C8 -154° | 0.135 |
| 4 | C1-C2-C3-C4 -30°; C3-C4-C5-N6 -12°; C5-N6-N7-C8 153° | 0.259 |